**Conformers, computed (gas phase, atoms numbered as in the SMILES, hydrogens last, ±0.004 eV)**

CC(=O)NCC(=O)OCC=O:

conformer: shape | ΔE (eV)
1: C1-C2-N4-C5 -179°; C2-N4-C5-C6 -175°; N4-C5-C6-O7 -3°; C5-C6-O8-C9 173°; C6-O8-C9-C10 -74° | 0.000
2: C1-C2-N4-C5 -179°; C2-N4-C5-C6 177°; N4-C5-C6-O7 0°; C5-C6-O8-C9 -179°; C6-O8-C9-C10 -70° | 0.029
3: C1-C2-N4-C5 173°; C2-N4-C5-C6 -85°; N4-C5-C6-O7 -178°; C5-C6-O8-C9 -174°; C6-O8-C9-C10 75° | 0.071
4: C1-C2-N4-C5 -171°; C2-N4-C5-C6 78°; N4-C5-C6-O7 179°; C5-C6-O8-C9 175°; C6-O8-C9-C10 -78° | 0.075

CC(=O)NCC(=O)OCF:

1: C1-C2-N4-C5 179°; C2-N4-C5-C6 177°; N4-C5-C6-O7 2°; C5-C6-O8-C9 -177°; C6-O8-C9-F10 83° | 0.000
2: C1-C2-N4-C5 -169°; C2-N4-C5-C6 75°; N4-C5-C6-O7 11°; C5-C6-O8-C9 -175°; C6-O8-C9-F10 83° | 0.014
3: C1-C2-N4-C5 173°; C2-N4-C5-C6 -63°; N4-C5-C6-O7 161°; C5-C6-O8-C9 -178°; C6-O8-C9-F10 85° | 0.072
4: C1-C2-N4-C5 -179°; C2-N4-C5-C6 178°; N4-C5-C6-O7 -1°; C5-C6-O8-C9 180°; C6-O8-C9-F10 -179° | 0.074
5: C1-C2-N4-C5 169°; C2-N4-C5-C6 -74°; N4-C5-C6-O7 -12°; C5-C6-O8-C9 179°; C6-O8-C9-F10 -175° | 0.096